Reaction thermochemistry (computed, isolated molecules, 298.15 K, ±2 kJ/mol)

| reaction | type | heat of reaction (kJ/mol) |
| --- | --- | --- |
| C=C(O)CB(O)O + Br -> OB(O)CC(O)CBr | addition of hydrogen bromide to the C=C bond | -55.7 |
| C=C(O)CB(O)O + BrBr -> OB(O)CC(O)(Br)CBr | addition of bromine to the C=C bond | -103.0 |
| C=C(O)CB(O)O + [H][H] -> CC(O)CB(O)O | hydrogenation of the C=C bond | -104.2 |
| C=C(O)CB(O)O + C -> C=C(C)O + CB(O)O | exchange of groups with methane | 15.4 |
| C=C(O)CB(O)O + Br -> CC(O)(Br)CB(O)O | addition of hydrogen bromide to the C=C bond | -72.9 |
| C=C(O)CB(O)O + Cl -> OB(O)CC(O)CCl | addition of hydrogen chloride to the C=C bond | -46.5 |
| C=C(O)CB(O)O + C=CC=C -> OB(O)CC1(O)CC=CCC1 | Diels-Alder reaction with 1,3-butadiene | -159.8 |
| C=C(O)CB(O)O + C -> C=CO + CCB(O)O | exchange of groups with methane | 48.4 |